**Geometry and vibrations, computed (gas phase, Å, at the energy minimum)**

**CS[C@H](F)CCCl, C4H8ClFS**

Vibrational wavenumbers, cm⁻¹: 52, 67, 111, 150, 169, 232, 291, 389, 437, 480, 694, 738, 762, 884, 936, 969, 982, 1006, 1069, 1119, 1196, 1226, 1296, 1334, 1355, 1368, 1407, 1469, 1477, 1494, 1494, 3052, 3054, 3085, 3103, 3117, 3146, 3159, 3169
Zero-point energy: 3.195 eV
Entropy at 298.15 K (vibrations below 60 cm^-1 counted as 60): 397.0 J/(mol K)
Rotational constants (GHz): 3.562, 0.785, 0.775

15
C4H8ClFS
C -1.2301 0.1256 -0.6395
H 0.4957 0.8049 0.4788
S 1.2788 -0.8081 -1.0917
H -1.6098 -0.8329 -0.9997
H 2.9460 0.2548 0.2848
H -3.2265 0.8146 -0.1989
H -1.0753 0.7761 -1.4994
Cl -1.7967 2.3868 0.7825
H 3.5640 -1.1468 -0.6054
H -2.3633 0.1503 1.2015
C 2.7291 -0.7653 -0.0237
F -0.1208 -0.9787 1.1247
C 0.0939 -0.1132 0.0506
C -2.2617 0.7304 0.2902
H 2.5766 -1.3985 0.8451

**CS[C@H](F)CS(C)(=O)=O, C4H9FO2S2**

Vibrational wavenumbers, cm⁻¹: 45, 63, 107, 114, 155, 200, 210, 230, 259, 314, 350, 416, 472, 494, 517, 705, 738, 774, 838, 852, 975, 980, 983, 990, 1014, 1099, 1176, 1186, 1254, 1323, 1357, 1361, 1370, 1389, 1437, 1460, 1467, 1476, 1493, 3055, 3068, 3075, 3098, 3141, 3150, 3160, 3170, 3194
Zero-point energy: 3.704 eV
Entropy at 298.15 K (vibrations below 60 cm^-1 counted as 60): 438.1 J/(mol K)
Rotational constants (GHz): 2.686, 0.603, 0.572

18
C4H9FO2S2
C 0.2798 0.6211 0.2263
O -2.8104 -1.7903 0.1375
H 2.2055 2.1065 1.7731
F 1.0951 0.1128 -0.7865
H -1.2003 -1.9706 -2.1281
H 0.6566 0.2073 1.1607
C 2.0611 2.5901 0.8100
S -1.3946 -1.5761 0.1841
O -0.6371 -1.9799 1.3332
H 0.3770 -2.1025 -1.2785
H -1.8109 0.6137 0.7191
C -0.6831 -2.3286 -1.2427
H -0.8511 -3.3952 -1.1125
H 2.2402 3.6568 0.9152
C -1.1430 0.1801 -0.0250
H -1.4840 0.4676 -1.0186
S 0.3549 2.4059 0.2611
H 2.7444 2.1813 0.0718

**CSC[C@H](F)Br, C3H6BrFS**

Vibrational wavenumbers, cm⁻¹: 58, 104, 161, 193, 231, 289, 325, 452, 691, 726, 784, 848, 968, 985, 1047, 1129, 1187, 1255, 1294, 1363, 1392, 1446, 1475, 1495, 3054, 3068, 3130, 3144, 3146, 3165
Zero-point energy: 2.393 eV
Entropy at 298.15 K (vibrations below 60 cm^-1 counted as 60): 376.9 J/(mol K)
Rotational constants (GHz): 5.145, 0.746, 0.684

12
C3H6BrFS
C -0.4915 -0.3373 -0.8508
F 0.6133 1.6228 -0.1300
H 1.3148 0.5612 -1.6659
H -1.4216 0.0086 -0.4002
C 0.1650 -0.6689 1.8353
H -0.7322 -0.8902 -1.7567
H 0.5071 -1.3776 2.5855
S 0.3484 -1.4977 0.2444
C 0.3661 0.8438 -1.2213
Br -0.5512 1.9382 -2.5469
H 0.7634 0.2344 1.8869
H -0.8817 -0.4373 2.0195